# Computed bond strengths (isolated molecules, 298.15 K, some bonds left out, machine-learned potential, ±1.6 kJ/mol)

## BCSC

bond	radicals formed	bond dissociation enthalpy (kJ/mol)
C-B	[BH2] + [CH2]SC	400
C-S	B[CH2] + C[S]	269
C-H	B[CH]SC + [H]	314

## BC[SiH3]

bond	radicals formed	bond dissociation enthalpy (kJ/mol)
C-B	[BH2] + [CH2][SiH3]	446
C-Si	B[CH2] + [SiH3]	349
B-H	[BH]C[SiH3] + [H]	437
C-H	B[CH][SiH3] + [H]	404
Si-H	BC[SiH2] + [H]	376

## BC[Si](C)(C)C

bond	radicals formed	bond dissociation enthalpy (kJ/mol)
C-B	[BH2] + [CH2][Si](C)(C)C	450
C-Si	B[CH2] + C[Si](C)C	371
C-Si	BC[Si](C)C + [CH3]	382
B-H	[BH]C[Si](C)(C)C + [H]	435
C-H	B[CH][Si](C)(C)C + [H]	405
C-H	BC[Si]([CH2])(C)C + [H]	424